# Isomers (calculated, gas phase, 298.15 K)

## C12H12F3NO (±3 kJ/mol)

{"isomer": "CC(=O)CCC(=N)c1ccc(C(F)(F)F)cc1", "enthalpy_above_the_lowest_of_these_kj_per_mol": 4.5}
{"isomer": "O/N=C(\\CC1CC1)c1ccc(C(F)(F)F)cc1", "enthalpy_above_the_lowest_of_these_kj_per_mol": 208.8}
{"isomer": "C=C(C)/C(Cc1ccc(C(F)(F)F)cc1)=N/O", "enthalpy_above_the_lowest_of_these_kj_per_mol": 161.0}
{"isomer": "CCC[C@@](O)(C#N)c1ccc(C(F)(F)F)cc1", "enthalpy_above_the_lowest_of_these_kj_per_mol": 14.3}
{"isomer": "CC(=O)CC(=N)Cc1ccc(C(F)(F)F)cc1", "enthalpy_above_the_lowest_of_these_kj_per_mol": 4.8}
{"isomer": "CC[C@@](O)(C#N)Cc1ccc(C(F)(F)F)cc1", "enthalpy_above_the_lowest_of_these_kj_per_mol": 0.0}

## C5H9NO (±0.7 kJ/mol)

{"isomer": "C/C(N)=C/[C@@H]1CO1", "enthalpy_above_the_lowest_of_these_kj_per_mol": 0.0}
{"isomer": "C/C(N)=C\\[C@@H]1CO1", "enthalpy_above_the_lowest_of_these_kj_per_mol": 9.4}

## C11H15NO (±1 kJ/mol)

{"isomer": "OCC/N=C\\CCc1ccccc1", "enthalpy_above_the_lowest_of_these_kj_per_mol": 13.3}
{"isomer": "OCC/N=C/CCc1ccccc1", "enthalpy_above_the_lowest_of_these_kj_per_mol": 0.0}